Calculated positions (Å) and forces (eV/Å, ±0.009), distorted molecules. Atoms in the order of the SMILES, hydrogens last

Cl/C=C\Oc1ccccc1

Energy above the relaxed shape: 1.35 eV

| atom | x (Å) | y (Å) | z (Å) | Fx (eV/Å) | Fy (eV/Å) | Fz (eV/Å) |
| --- | --- | --- | --- | --- | --- | --- |
| Cl1 | 0.73 | -0.08 | -4.30 | -0.07 | -0.26 | -0.02 |
| C2 | 1.04 | 1.11 | -3.11 | 0.52 | 1.27 | -1.70 |
| C3 | 0.95 | 0.87 | -1.82 | 0.43 | 2.38 | -0.26 |
| O4 | 0.64 | -0.32 | -1.34 | 0.39 | -0.40 | -1.45 |
| C5 | 0.11 | -0.31 | -0.14 | 1.56 | -5.59 | 3.46 |
| C6 | -0.70 | 0.56 | 0.44 | -2.16 | 6.21 | -3.11 |
| C7 | -1.27 | 0.60 | 1.63 | -0.88 | -2.75 | 4.76 |
| C8 | -0.95 | -0.59 | 2.42 | -3.46 | 3.49 | 1.98 |
| C9 | -0.18 | -1.55 | 1.92 | 2.58 | -3.66 | 0.94 |
| C10 | 0.42 | -1.43 | 0.67 | -0.76 | 0.84 | -0.12 |
| H11 | 1.35 | 2.08 | -3.58 | -0.34 | -1.02 | 0.99 |
| H12 | 1.13 | 1.71 | -1.11 | -0.04 | -0.75 | -0.37 |
| H13 | -0.96 | 1.44 | -0.16 | 0.15 | -0.22 | -0.23 |
| H14 | -1.99 | 1.35 | 2.10 | 1.30 | -0.91 | -1.26 |
| H15 | -1.44 | -0.70 | 3.43 | 0.74 | 0.12 | -1.16 |
| H16 | 0.08 | -2.45 | 2.65 | -0.58 | 1.85 | -1.92 |
| H17 | 1.06 | -2.20 | 0.34 | 0.61 | -0.59 | -0.53 |

Bond to hydrogen, length, relaxed length, force on H away from its neighbour:
C2–H11 1.12 1.08 -1.39
C3–H12 1.11 1.08 -0.81
C6–H13 1.10 1.07 -0.09
C7–H14 1.14 1.08 -1.94
C8–H15 1.13 1.08 -1.37
C9–H16 1.19 1.07 -2.71
C10–H17 1.05 1.08 0.97

C=C[C@@H]1OCOO1

Energy above the relaxed shape: 3.46 eV

| atom | x (Å) | y (Å) | z (Å) | Fx (eV/Å) | Fy (eV/Å) | Fz (eV/Å) |
| --- | --- | --- | --- | --- | --- | --- |
| C1 | -1.59 | 1.23 | -1.37 | -0.79 | 3.37 | -1.50 |
| C2 | -1.10 | 0.35 | -0.60 | -2.63 | -4.54 | 0.98 |
| C3 | 0.19 | 0.33 | -0.07 | 0.35 | -3.90 | 6.29 |
| O4 | 0.90 | -0.81 | -0.10 | 1.15 | -4.10 | -10.62 |
| C5 | 1.48 | -1.48 | 0.84 | -4.78 | 1.28 | 6.35 |
| O6 | 1.32 | -0.38 | 1.82 | 1.44 | 0.53 | 1.72 |
| O7 | 0.11 | 0.20 | 1.40 | -2.55 | 1.90 | 2.36 |
| H8 | -2.51 | 1.49 | -1.79 | -1.92 | -1.39 | -0.18 |
| H9 | -1.09 | 2.12 | -1.53 | 2.27 | 1.68 | -0.44 |
| H10 | -1.73 | -0.51 | -0.31 | 0.49 | 0.15 | -0.10 |
| H11 | 0.72 | 1.13 | -0.16 | 3.43 | 4.72 | -1.65 |
| H12 | 0.84 | -2.29 | 1.44 | 1.12 | 0.77 | -2.25 |
| H13 | 2.48 | -1.68 | 0.86 | 2.44 | -0.47 | -0.96 |

Bond to hydrogen, length, relaxed length, force on H away from its neighbour:
C1–H8 1.04 1.08 1.42
C1–H9 1.03 1.08 2.61
C2–H10 1.10 1.08 -0.42
C3–H11 0.96 1.09 5.96
C5–H12 1.19 1.09 -2.25
C5–H13 1.02 1.09 2.47

C=CC/C=C\C(=O)CC=C

Energy above the relaxed shape: 1.34 eV

| atom | x (Å) | y (Å) | z (Å) | Fx (eV/Å) | Fy (eV/Å) | Fz (eV/Å) |
| --- | --- | --- | --- | --- | --- | --- |
| C1 | -0.65 | 1.16 | -3.87 | 2.98 | -0.50 | -5.37 |
| C2 | -0.44 | 1.14 | -2.61 | 0.17 | 0.55 | 4.00 |
| C3 | 0.90 | 0.98 | -1.93 | 1.10 | -0.82 | -1.42 |
| C4 | 0.95 | -0.35 | -1.18 | 1.65 | 0.40 | -6.96 |
| C5 | 0.61 | -0.61 | -0.01 | -1.77 | 0.38 | 7.34 |
| C6 | 0.19 | 0.42 | 1.08 | 1.12 | 0.09 | -3.50 |
| O7 | -0.12 | 1.53 | 0.70 | -0.39 | 0.10 | 0.76 |
| C8 | 0.28 | 0.00 | 2.48 | -1.56 | 2.71 | 1.54 |
| C9 | -0.91 | -0.82 | 2.78 | 1.37 | -4.16 | 1.66 |
| C10 | -0.80 | -2.14 | 3.21 | 2.14 | 3.08 | -1.05 |
| H11 | -1.57 | 1.33 | -4.37 | -0.97 | 0.08 | -0.03 |
| H12 | 0.27 | 1.01 | -4.66 | -2.21 | 0.34 | 2.13 |
| H13 | -1.28 | 1.33 | -1.91 | 0.40 | -0.21 | -0.30 |
| H14 | 1.09 | 1.75 | -1.19 | -0.06 | 0.30 | -0.36 |
| H15 | 1.73 | 0.97 | -2.77 | -1.42 | 0.07 | 1.73 |
| H16 | 1.24 | -1.22 | -1.82 | -0.14 | 0.90 | 0.61 |
| H17 | 0.75 | -1.55 | 0.44 | 0.00 | -1.39 | 0.04 |
| H18 | 0.19 | 0.99 | 3.08 | 0.28 | -1.37 | -0.75 |
| H19 | 1.21 | -0.44 | 2.73 | 0.72 | -0.74 | 0.07 |
| H20 | -1.88 | -0.45 | 2.77 | -1.17 | 1.03 | -0.40 |
| H21 | 0.21 | -2.58 | 3.34 | -0.95 | 0.18 | -0.14 |
| H22 | -1.65 | -2.68 | 3.44 | -1.28 | -1.01 | 0.40 |

Bond to hydrogen, length, relaxed length, force on H away from its neighbour:
C1–H11 1.06 1.09 0.87
C1–H12 1.22 1.08 -3.08
C2–H13 1.11 1.08 -0.53
C3–H14 1.08 1.09 -0.04
C3–H15 1.18 1.09 -2.23
C4–H16 1.12 1.08 -1.09
C5–H17 1.05 1.08 1.26
C8–H18 1.16 1.09 -1.58
C8–H19 1.06 1.10 0.96
C9–H20 1.04 1.08 1.46
C10–H21 1.11 1.08 -0.95
C10–H22 1.03 1.07 1.67

COc1ccc(C[C@@](O)(C#N)SC)cc1

Energy above the relaxed shape: 2.52 eV

| atom | x (Å) | y (Å) | z (Å) | Fx (eV/Å) | Fy (eV/Å) | Fz (eV/Å) |
| --- | --- | --- | --- | --- | --- | --- |
| C1 | 2.39 | 0.77 | -4.05 | 4.57 | -2.47 | 0.07 |
| O2 | 2.83 | 0.68 | -2.64 | -0.05 | 0.60 | -3.35 |
| C3 | 1.96 | 0.09 | -1.84 | -0.83 | 0.19 | 1.19 |
| C4 | 0.64 | -0.33 | -2.19 | -0.50 | -0.91 | 0.77 |
| C5 | -0.22 | -0.90 | -1.19 | 3.91 | 2.42 | -0.99 |
| C6 | 0.24 | -0.89 | 0.15 | -7.62 | -3.83 | -3.27 |
| C7 | -0.68 | -1.55 | 1.13 | 4.64 | 6.98 | 3.98 |
| C8 | -1.59 | -0.38 | 1.72 | -0.90 | -1.90 | -0.90 |
| O9 | -2.43 | 0.14 | 0.67 | 2.10 | 0.98 | -0.45 |
| C10 | -2.51 | -1.03 | 2.66 | -2.37 | -1.29 | 2.35 |
| N11 | -3.23 | -1.53 | 3.46 | 1.98 | 1.27 | -2.21 |
| S12 | -0.64 | 0.80 | 2.65 | 0.44 | 0.34 | -0.12 |
| C13 | -2.01 | 1.72 | 3.34 | 1.64 | 1.75 | 1.57 |
| C14 | 1.43 | -0.53 | 0.35 | 9.83 | 2.75 | 6.23 |
| C15 | 2.41 | 0.02 | -0.51 | -2.46 | -0.79 | -0.71 |
| H16 | 2.23 | -0.27 | -4.46 | -0.28 | 0.99 | 0.54 |
| H17 | 1.62 | 1.41 | -4.19 | -2.35 | 1.61 | -0.13 |
| H18 | 3.30 | 1.14 | -4.65 | -1.16 | -0.27 | 1.10 |
| H19 | 0.23 | -0.34 | -3.21 | 0.63 | 0.23 | 0.47 |
| H20 | -1.11 | -1.23 | -1.56 | -2.33 | -0.95 | -0.22 |
| H21 | -0.08 | -1.91 | 1.96 | -0.19 | -0.28 | 0.05 |
| H22 | -1.24 | -2.22 | 0.77 | -4.15 | -4.94 | -2.82 |
| H23 | -1.76 | 0.57 | 0.04 | -1.42 | -0.78 | 1.09 |
| H24 | -1.49 | 2.66 | 3.84 | -1.23 | -1.85 | -0.96 |
| H25 | -2.65 | 2.03 | 2.55 | -0.55 | 0.33 | -0.44 |
| H26 | -2.54 | 1.14 | 4.10 | 0.01 | 0.10 | -0.03 |
| H27 | 1.82 | -0.60 | 1.53 | -1.00 | 0.14 | -2.95 |
| H28 | 3.38 | 0.44 | -0.24 | -0.36 | -0.39 | 0.15 |

Bond to hydrogen, length, relaxed length, force on H away from its neighbour:
C1–H16 1.13 1.09 -1.07
C1–H17 1.01 1.08 2.83
C1–H18 1.15 1.09 -1.58
C4–H19 1.10 1.08 -0.67
C5–H20 1.02 1.08 2.42
C7–H21 1.09 1.09 0.03
C7–H22 0.94 1.10 7.04
O9–H23 1.02 0.97 -1.94
C13–H24 1.18 1.09 -2.41
C13–H25 1.06 1.08 0.75
C13–H26 1.09 1.09 -0.08
C14–H27 1.24 1.08 -3.12
C15–H28 1.09 1.07 -0.43